# Computed enthalpies of isomers (gas phase, 298.15 K)

## C13H11FO (±0.7 kcal/mol)

isomer: ΔH relative to the lowest isomer listed (kcal/mol)
- OCc1ccc(-c2ccc(F)cc2)cc1: 0.0
- OCc1cccc(-c2ccccc2)c1F: 1.1
- FCOc1cccc(-c2ccccc2)c1: 1.7
- C/C(=C\c1ccc(F)cc1)c1ccco1: 20.2
- Fc1ccc(C/C=C/c2ccco2)cc1: 23.4
- CC#CCC(=O)/C=C/c1ccc(F)cc1: 47.1
- CC#C/C=C/C(=O)Cc1ccc(F)cc1: 47.2
- C#CC[C@@H](C=O)/C=C/c1ccc(F)cc1: 57.6

## C8H12N6O2 (±0.7 kcal/mol)

- CC(=O)Nc1ncc(NCN(N)C=O)cn1: 0.0
- CC(C)(C)n1nnnc1OCc1conn1: 65.8
- NN(C(=O)[C@@]12CC[C@@H]1CNC2)c1nnon1: 90.9

## C8H14O3 (±0.5 kcal/mol)

- CC(=O)CCC(=O)CCCO: 0.0
- CC(C)CC(=O)/C=C(\O)CO: 1.0
- COCC(=O)/C=C(\O)C(C)C: 10.9

## C4H6BrN3O (±0.19 kcal/mol)

- [N-]=[N+]=N[C@@H]1C[C@@H](Br)CO1: 0.0
- [N-]=[N+]=N[C@@H]1C[C@H](Br)CO1: 0.4